Conformers, calculated (isolated molecules, atoms numbered as in the SMILES, hydrogens last, ±0.4 kJ/mol):

**CO[C@@H]1CCC[C@@H](NC(C)=O)N1**

conformer: shape, ΔE (kJ/mol)
1: C1-O2-C3-C4 -172°; C6-C7-N8-C9 -72°; C7-N8-C9-C10 -173°; O2 on C3 axial; N8 on C7 equatorial, 0.0
2: C1-O2-C3-C4 -166°; C6-C7-N8-C9 -72°; C7-N8-C9-C10 -169°; O2 on C3 equatorial; N8 on C7 axial, 0.8
3: C1-O2-C3-C4 -175°; C6-C7-N8-C9 -172°; C7-N8-C9-C10 -177°, 4.6
4: C1-O2-C3-C4 -166°; C6-C7-N8-C9 -169°; C7-N8-C9-C10 14°; O2 on C3 equatorial; N8 on C7 axial, 6.0
5: C1-O2-C3-C4 -71°; C6-C7-N8-C9 -73°; C7-N8-C9-C10 -170°; O2 on C3 equatorial; N8 on C7 axial, 11.2

**CO[C@@H]1CCC[C@H](NC(C)=O)N1**

1: C1-O2-C3-C4 -167°; C6-C7-N8-C9 74°; C7-N8-C9-C10 170°; O2 on C3 equatorial; N8 on C7 equatorial, 0.0
2: C1-O2-C3-C4 -171°; C6-C7-N8-C9 90°; C7-N8-C9-C10 -174°; O2 on C3 equatorial; N8 on C7 equatorial, 1.6
3: C1-O2-C3-C4 -78°; C6-C7-N8-C9 85°; C7-N8-C9-C10 -174°; O2 on C3 equatorial; N8 on C7 equatorial, 2.3
4: C1-O2-C3-C4 -169°; C6-C7-N8-C9 166°; C7-N8-C9-C10 -13°; O2 on C3 equatorial; N8 on C7 equatorial, 4.2
5: C1-O2-C3-C4 -172°; C6-C7-N8-C9 86°; C7-N8-C9-C10 -179°, 8.8

**CO[C@@H]1CCC[C@H](OC(C)=O)N1**

1: C1-O2-C3-C4 -168°; C6-C7-O8-C9 84°; C7-O8-C9-C10 180°; O2 on C3 equatorial; O8 on C7 equatorial, 0.0
2: C1-O2-C3-C4 -170°; C6-C7-O8-C9 84°; C7-O8-C9-C10 -180°; O2 on C3 equatorial; O8 on C7 equatorial, 0.1
3: C1-O2-C3-C4 -169°; C6-C7-O8-C9 -70°; C7-O8-C9-C10 -180°; O2 on C3 equatorial; O8 on C7 equatorial; hydrogen bond N12-H···O11 2.21 Å, 3.0
4: C1-O2-C3-C4 -71°; C6-C7-O8-C9 85°; C7-O8-C9-C10 -179°; O2 on C3 equatorial; O8 on C7 equatorial, 13.9
5: C1-O2-C3-C4 -164°; C6-C7-O8-C9 81°; C7-O8-C9-C10 178°, 16.8

**CO[C@@H]1CCC[C@@H](S(C)(=O)=O)N1**

1: C1-O2-C3-C4 -175°; C6-C7-S8-C9 58°; O2 on C3 axial; S8 on C7 equatorial, 0.0
2: C1-O2-C3-C4 -174°; C6-C7-S8-C9 -76°; O2 on C3 axial; S8 on C7 equatorial, 10.8
3: C1-O2-C3-C4 -76°; C6-C7-S8-C9 -76°; O2 on C3 axial; S8 on C7 equatorial, 16.4
4: C1-O2-C3-C4 -73°; C6-C7-S8-C9 173°; O2 on C3 axial; S8 on C7 equatorial, 21.0
5: C1-O2-C3-C4 -83°; C6-C7-S8-C9 -74°; O2 on C3 equatorial; S8 on C7 axial, 21.4

**CO[C@@H]1CCC[C@@H](SC)N1**

1: C1-O2-C3-C4 -176°; C6-C7-S8-C9 59°; O2 on C3 axial; S8 on C7 equatorial, 0.0
2: C1-O2-C3-C4 -77°; C6-C7-S8-C9 60°; O2 on C3 axial; S8 on C7 equatorial, 4.6
3: C1-O2-C3-C4 -176°; C6-C7-S8-C9 -82°; O2 on C3 axial; S8 on C7 equatorial, 5.9
4: C1-O2-C3-C4 55°; C6-C7-S8-C9 -74°; O2 on C3 equatorial; S8 on C7 axial, 15.7
5: C1-O2-C3-C4 -174°; C6-C7-S8-C9 61°; O2 on C3 axial; S8 on C7 equatorial, 18.5

**CO[C@@H]1CCC[C@H]([N+](=O)[O-])N1**

1: C1-O2-C3-C4 -164°; C6-C7-N8-O9 10°; O2 on C3 axial; N8 on C7 axial, 0.0
2: C1-O2-C3-C4 -169°; C6-C7-N8-O9 -83°; O2 on C3 equatorial; N8 on C7 equatorial, 19.0
3: C1-O2-C3-C4 55°; C6-C7-N8-O9 14°; O2 on C3 equatorial; N8 on C7 equatorial, 26.2
4: C1-O2-C3-C4 -172°; C6-C7-N8-O9 -166°; O2 on C3 equatorial; N8 on C7 equatorial, 26.7
5: C1-O2-C3-C4 -77°; C6-C7-N8-O9 -164°; O2 on C3 equatorial; N8 on C7 equatorial, 29.3